A relaxed molecule: calculated positions (Å); atoms in the order of the SMILES, hydrogens last

CCCC(=O)/C=C(\O)F:

C1: at (-1.330, -0.093, -1.993)
C2: at (-0.204, 0.896, -1.733)
C3: at (0.840, 0.343, -0.774)
C4: at (0.337, 0.183, 0.639)
O5: at (-0.589, 0.902, 1.056)
C6: at (0.974, -0.786, 1.487)
C7: at (0.529, -0.878, 2.767)
O8: at (-0.417, -0.171, 3.288)
F9: at (1.054, -1.735, 3.613)
H10: at (-1.853, -0.339, -1.070)
H11: at (-2.059, 0.316, -2.691)
H12: at (-0.942, -1.020, -2.422)
H13: at (-0.608, 1.820, -1.320)
H14: at (0.290, 1.152, -2.671)
H15: at (1.700, 1.017, -0.710)
H16: at (1.225, -0.616, -1.122)
H17: at (1.769, -1.421, 1.139)
H18: at (-0.714, 0.430, 2.518)

Bonds of each atom but hydrogen, with their lengths:
C1: C2 1.521, H10 1.089, H11 1.089, H12 1.093
C2: C1 1.521, C3 1.522, H13 1.090, H14 1.091
C3: C2 1.522, C4 1.508, H15 1.095, H16 1.090
C4: C3 1.508, O5 1.244, C6 1.437
O5: C4 1.244
C6: C4 1.437, C7 1.358, H17 1.075
C7: C6 1.358, O8 1.291, F9 1.314
O8: C7 1.291, H18 1.021
F9: C7 1.314